**Conformers, calculated (gas phase, atoms numbered as in the SMILES, hydrogens last, ±0.004 eV)**

C[S@](=O)[C@H](C=O)CC(N)=O:

conformer: shape, ΔE (eV)
1: C1-S2-C4-C5 -84°; S2-C4-C5-O6 30°; S2-C4-C7-C8 63°; C4-C7-C8-N9 -99°; C7-C8-N9-H18 171°; hydrogen bond N9-H···O3 2.23 Å, 0.000
2: C1-S2-C4-C5 -78°; S2-C4-C5-O6 19°; S2-C4-C7-C8 -104°; C4-C7-C8-N9 67°; C7-C8-N9-H18 -2°; hydrogen bond N9-H···O3 1.91 Å, 0.024
3: C1-S2-C4-C5 61°; S2-C4-C5-O6 -123°; S2-C4-C7-C8 -155°; C4-C7-C8-N9 -90°; C7-C8-N9-H18 172°; hydrogen bond N9-H···O6 2.23 Å, 0.047
4: C1-S2-C4-C5 -62°; S2-C4-C5-O6 -71°; S2-C4-C7-C8 -175°; C4-C7-C8-N9 173°; C7-C8-N9-H18 176°, 0.052

COC[P@](C)c1cc(B(O)O)ccc1N[C@H]1CC[C@@](N)(CN)C1:

1: C1-O2-C3-P4 80°; O2-C3-P4-C5 -159°; C3-P4-C6-C7 114°; C7-C8-B9-O10 2°; C8-B9-O10-H33 1°; hydrogen bond N15-H···O2 2.01 Å, 0.000
2: C1-O2-C3-P4 174°; O2-C3-P4-C5 39°; C3-P4-C6-C7 4°; C7-C8-B9-O10 176°; C8-B9-O10-H33 -1°, 0.019
3: C1-O2-C3-P4 73°; O2-C3-P4-C5 -135°; C3-P4-C6-C7 113°; C7-C8-B9-O10 0°; C8-B9-O10-H33 -180°, 0.122
4: C1-O2-C3-P4 66°; O2-C3-P4-C5 -103°; C3-P4-C6-C7 103°; C7-C8-B9-O10 -23°; C8-B9-O10-H33 -6°, 0.219
5: C1-O2-C3-P4 67°; O2-C3-P4-C5 -115°; C3-P4-C6-C7 -136°; C7-C8-B9-O10 -180°; C8-B9-O10-H33 -180°, 0.327

COC[P@](C)c1cc(B(O)O)ccc1N[C@@H]1CC[C@@](N)(CN)C1:

1: C1-O2-C3-P4 -79°; O2-C3-P4-C5 -73°; C3-P4-C6-C7 79°; C7-C8-B9-O10 0°; C8-B9-O10-H33 180°; hydrogen bond N15-H···N20 2.24 Å, 0.000
2: C1-O2-C3-P4 -176°; O2-C3-P4-C5 -179°; C3-P4-C6-C7 -11°; C7-C8-B9-O10 -179°; C8-B9-O10-H33 -180°; hydrogen bond N15-H···N20 2.17 Å, 0.020
3: C1-O2-C3-P4 175°; O2-C3-P4-C5 47°; C3-P4-C6-C7 79°; C7-C8-B9-O10 1°; C8-B9-O10-H33 -180°, 0.052
4: C1-O2-C3-P4 71°; O2-C3-P4-C5 177°; C3-P4-C6-C7 -6°; C7-C8-B9-O10 1°; C8-B9-O10-H33 -179°, 0.085
5: C1-O2-C3-P4 -179°; O2-C3-P4-C5 -72°; C3-P4-C6-C7 -6°; C7-C8-B9-O10 180°; C8-B9-O10-H33 0°, 0.236